# Calculated deprotonation enthalpies (gas phase, 298.15 K, ±2 kJ/mol)

## CC(C)(C)CC(=O)CF

ion formed: atom; deprotonation enthalpy (kJ/mol)
CC(C)(C)[CH-]C(=O)CF: C; 1492.6
CC(C)(C)CC(=O)[CH-]F: C; 1513.1

## CC(C)CNC[N+](=O)[O-]

CC(C)CN[CH-][N+](=O)[O-]: C; 1485.2

## COc1ccc(N)cn1

COc1ccc([NH-])cn1: N; 1528.4

## CP(C)C(=O)CC1CC1

CP(C)C(=O)[CH-]C1CC1: C; 1483.3

## OOCCC1CO1

[O-]OCCC1CO1: O; 1528.8

## C=Cc1cc(S)n[nH]1

C=Cc1cc(S)n[n-]1: N; 1433.3
C=Cc1cc([S-])n[nH]1: S; 1433.6